# Tautomers (calculated, isolated molecules, 298.15 K, from a machine-learned potential, ±0.018 eV)

{"tautomer_a": "O=NC(CF)CC(=O)O", "tautomer_b": "ON=C(C=C(O)O)CF", "delta_h_a_to_b_ev": -0.172, "delta_g_a_to_b_ev": -0.124}
{"tautomer_a": "O=NC(CF)CC(=O)O", "tautomer_b": "O=C(O)CC(CF)=NO", "delta_h_a_to_b_ev": -0.750, "delta_g_a_to_b_ev": -0.729}
{"tautomer_a": "O=NC(CF)CC(=O)O", "tautomer_b": "O=C(O)C=C(CF)NO", "delta_h_a_to_b_ev": -0.395, "delta_g_a_to_b_ev": -0.345}
{"tautomer_a": "O=NC(CF)CC(=O)O", "tautomer_b": "O=NC(C=C(O)O)CF", "delta_h_a_to_b_ev": 0.883, "delta_g_a_to_b_ev": 0.929}
{"tautomer_a": "Cc1ncno1", "tautomer_b": "C=C1N=CNO1", "delta_h_a_to_b_ev": 1.450, "delta_g_a_to_b_ev": 1.477}
{"tautomer_a": "NC(=O)c1nnsn1", "tautomer_b": "N=C(O)c1nnsn1", "delta_h_a_to_b_ev": 0.517, "delta_g_a_to_b_ev": 0.534}
{"tautomer_a": "CC(C)C(C)C[N+](=O)[O-]", "tautomer_b": "CC(C)C(C)C=[N+]([O-])O", "delta_h_a_to_b_ev": 0.500, "delta_g_a_to_b_ev": 0.494}
{"tautomer_a": "CSSCCC(=O)O", "tautomer_b": "CSSCC=C(O)O", "delta_h_a_to_b_ev": 0.958, "delta_g_a_to_b_ev": 0.962}
{"tautomer_a": "CC(=O)CN=CCCN", "tautomer_b": "CC(O)=CN=CCCN", "delta_h_a_to_b_ev": 0.095, "delta_g_a_to_b_ev": 0.109}
{"tautomer_a": "CC(=O)CN=CCCN", "tautomer_b": "C=C(O)CN=CCCN", "delta_h_a_to_b_ev": 0.493, "delta_g_a_to_b_ev": 0.509}
{"tautomer_a": "NCOC(=O)CC(=O)O", "tautomer_b": "NCOC(O)=CC(=O)O", "delta_h_a_to_b_ev": 0.351, "delta_g_a_to_b_ev": 0.386}
{"tautomer_a": "NCOC(=O)CC(=O)O", "tautomer_b": "NCOC(=O)C=C(O)O", "delta_h_a_to_b_ev": 0.334, "delta_g_a_to_b_ev": 0.371}
{"tautomer_a": "CSCN(C)C(=O)CO", "tautomer_b": "CSCN(C)C(O)=CO", "delta_h_a_to_b_ev": 1.144, "delta_g_a_to_b_ev": 1.167}
{"tautomer_a": "CSCN(C)C(=O)CO", "tautomer_b": "CSCN(C)C(O)C=O", "delta_h_a_to_b_ev": 0.809, "delta_g_a_to_b_ev": 0.849}
{"tautomer_a": "ON=Cc1cnccn1", "tautomer_b": "ON=C=C1C=NC=CN1", "delta_h_a_to_b_ev": 1.816, "delta_g_a_to_b_ev": 1.773}
{"tautomer_a": "ON=Cc1cnccn1", "tautomer_b": "O=NC=C1C=NC=CN1", "delta_h_a_to_b_ev": 0.992, "delta_g_a_to_b_ev": 1.012}
{"tautomer_a": "ON=Cc1cnccn1", "tautomer_b": "O=NCc1cnccn1", "delta_h_a_to_b_ev": 0.792, "delta_g_a_to_b_ev": 0.769}
{"tautomer_a": "CCC=CC(=O)CCN", "tautomer_b": "CCC=CC(O)=CCN", "delta_h_a_to_b_ev": 0.256, "delta_g_a_to_b_ev": 0.267}
{"tautomer_a": "CCC=CC(=O)CCN", "tautomer_b": "CC=CCC(O)=CCN", "delta_h_a_to_b_ev": 0.381, "delta_g_a_to_b_ev": 0.381}
{"tautomer_a": "CCC=CC(=O)CCN", "tautomer_b": "CC=CC=C(O)CCN", "delta_h_a_to_b_ev": 0.203, "delta_g_a_to_b_ev": 0.219}
{"tautomer_a": "CCC=CC(=O)CCN", "tautomer_b": "CC=CCC(=O)CCN", "delta_h_a_to_b_ev": 0.065, "delta_g_a_to_b_ev": 0.044}
{"tautomer_a": "CC(=O)CCC(S)CN", "tautomer_b": "CC(O)=CCC(S)CN", "delta_h_a_to_b_ev": 0.518, "delta_g_a_to_b_ev": 0.532}
{"tautomer_a": "CC(=O)CCC(S)CN", "tautomer_b": "C=C(O)CCC(S)CN", "delta_h_a_to_b_ev": 0.551, "delta_g_a_to_b_ev": 0.608}
{"tautomer_a": "NC(=O)Cc1ccco1", "tautomer_b": "NC(O)=Cc1ccco1", "delta_h_a_to_b_ev": 0.697, "delta_g_a_to_b_ev": 0.725}
{"tautomer_a": "NC(=O)Cc1ccco1", "tautomer_b": "N=C(O)Cc1ccco1", "delta_h_a_to_b_ev": 0.501, "delta_g_a_to_b_ev": 0.511}